A relaxed molecule, computed positions (Å). Atoms in no particular order

atom x y z
H1 -0.637 -2.050 -1.976
H2 -0.594 -2.601 -0.291
H3 -1.988 -1.459 1.238
C4 4.073 -1.141 -0.390
H5 -3.772 3.482 -0.098
H6 -1.722 2.661 -1.461
F7 4.352 0.115 -0.813
H8 -0.497 0.650 -2.172
C9 1.677 -1.234 0.404
O10 3.411 -0.869 1.914
C11 -1.781 1.760 -0.864
H12 0.994 -1.173 1.241
C13 -2.552 1.759 0.302
C14 -3.274 3.001 0.742
O15 1.759 -1.431 -1.963
C16 1.110 -1.475 -0.932
H17 3.836 -1.762 -1.242
H18 -4.022 2.772 1.498
H19 -3.208 0.557 1.950
H20 -2.578 3.724 1.168
C21 -1.922 -0.555 0.644
C22 -1.156 -0.549 -0.517
F23 5.213 -1.605 0.212
C24 -2.613 0.585 1.046
C25 -1.092 0.627 -1.267
C26 -0.379 -1.765 -0.958
H27 4.373 -0.928 1.933
C28 2.987 -1.094 0.657

Bonds of each atom but hydrogen, with their lengths:
C4: F7 1.354, H17 1.081, F23 1.370, C28 1.509
F7: C4 1.354
C9: H12 1.082, C16 1.471, C28 1.342
O10: H27 0.964, C28 1.346
C11: H6 1.082, C13 1.398, C25 1.386
C13: C11 1.398, C14 1.502, C24 1.391
C14: H5 1.089, C13 1.502, H18 1.088, H20 1.090
O15: C16 1.219
C16: C9 1.471, O15 1.219, C26 1.517
C21: H3 1.084, C22 1.391, C24 1.392
C22: C21 1.391, C25 1.396, C26 1.509
F23: C4 1.370
C24: C13 1.391, H19 1.083, C21 1.392
C25: H8 1.083, C11 1.386, C22 1.396
C26: H1 1.088, H2 1.091, C16 1.517, C22 1.509
C28: C4 1.509, C9 1.342, O10 1.346

Double bonds: C9=C28, O15=C16
Aromatic bonds: C11:C13, C11:C25, C13:C24, C21:C22, C21:C24, C22:C25

C9=C28 E: C16 and O10 on opposite sides

SMILES: Cc1ccc(CC(=O)/C=C(/O)C(F)F)cc1

Atoms in the order of the SMILES: C14, C13, C24, C21, C22, C26, C16, O15, C9, C28, O10, C4, F23, F7, C25, C11